Conformers (computed, gas phase, atoms numbered as in the SMILES, hydrogens last, ±0.004 eV)

NCc1cccn1CC(=O)[C@H]1CC[C@H]2CC[C@@H]2C1

conformer,shape,energy above the lowest (eV)
1,H19-N1-C2-C3 -171°; N1-C2-C3-C4 122°; C6-N7-C8-C9 -88°; N7-C8-C9-O10 18°; C8-C9-C11-C12 -178°; C9 on C11 axial; C15 on C14 equatorial; C16 on C17 equatorial,0.000
2,H19-N1-C2-C3 174°; N1-C2-C3-C4 114°; C6-N7-C8-C9 -100°; N7-C8-C9-O10 -158°; C8-C9-C11-C12 76°; C9 on C11 axial; C15 on C14 equatorial; C16 on C17 equatorial,0.003
3,H19-N1-C2-C3 53°; N1-C2-C3-C4 -123°; C6-N7-C8-C9 89°; N7-C8-C9-O10 -18°; C8-C9-C11-C12 50°; C9 on C11 axial; C15 on C14 equatorial; C16 on C17 equatorial,0.013
4,H19-N1-C2-C3 59°; N1-C2-C3-C4 -118°; C6-N7-C8-C9 -100°; N7-C8-C9-O10 13°; C8-C9-C11-C12 81°; C9 on C11 axial; C15 on C14 equatorial; C16 on C17 equatorial,0.038
5,H19-N1-C2-C3 176°; N1-C2-C3-C4 -116°; C6-N7-C8-C9 -49°; N7-C8-C9-O10 91°; C8-C9-C11-C12 40°; C9 on C11 axial; C15 on C14 equatorial; C16 on C17 equatorial,0.078

NCc1cccn1CC(=O)[C@H]1CC[C@@H]2CC[C@H]2C1

conformer,shape,energy above the lowest (eV)
1,H19-N1-C2-C3 -180°; N1-C2-C3-C4 -116°; C6-N7-C8-C9 -97°; N7-C8-C9-O10 -156°; C8-C9-C11-C12 83°; C9 on C11 equatorial; C15 on C14 equatorial; C16 on C17 equatorial,0.000
2,H19-N1-C2-C3 -178°; N1-C2-C3-C4 118°; C6-N7-C8-C9 105°; N7-C8-C9-O10 -11°; C8-C9-C11-C12 148°; C9 on C11 equatorial; C15 on C14 equatorial; C16 on C17 equatorial,0.028
3,H19-N1-C2-C3 177°; N1-C2-C3-C4 -119°; C6-N7-C8-C9 -102°; N7-C8-C9-O10 7°; C8-C9-C11-C12 94°; C9 on C11 equatorial; C15 on C14 equatorial; C16 on C17 equatorial,0.030
4,H19-N1-C2-C3 177°; N1-C2-C3-C4 -118°; C6-N7-C8-C9 -97°; N7-C8-C9-O10 -13°; C8-C9-C11-C12 146°; C9 on C11 equatorial; C15 on C14 equatorial; C16 on C17 equatorial,0.041
5,H19-N1-C2-C3 177°; N1-C2-C3-C4 -118°; C6-N7-C8-C9 -102°; N7-C8-C9-O10 8°; C8-C9-C11-C12 -42°; C9 on C11 equatorial; C15 on C14 equatorial; C16 on C17 equatorial,0.073

NCc1cccn1CC(=O)[C@H]1CC[C@@H]2CC[C@@H]2C1

conformer,shape,energy above the lowest (eV)
1,H19-N1-C2-C3 -180°; N1-C2-C3-C4 -113°; C6-N7-C8-C9 -93°; N7-C8-C9-O10 -138°; C8-C9-C11-C12 145°,0.000
2,H19-N1-C2-C3 -175°; N1-C2-C3-C4 -114°; C6-N7-C8-C9 99°; N7-C8-C9-O10 160°; C8-C9-C11-C12 159°,0.053
3,H19-N1-C2-C3 60°; N1-C2-C3-C4 -118°; C6-N7-C8-C9 -102°; N7-C8-C9-O10 8°; C8-C9-C11-C12 -39°,0.064
4,H19-N1-C2-C3 168°; N1-C2-C3-C4 -123°; C6-N7-C8-C9 83°; N7-C8-C9-O10 2°; C8-C9-C11-C12 -163°,0.070
5,H19-N1-C2-C3 179°; N1-C2-C3-C4 -124°; C6-N7-C8-C9 -115°; N7-C8-C9-O10 17°; C8-C9-C11-C12 178°,0.073

CC[C@H]1NC(=O)[C@H]1c1cccs1

conformer,shape,energy above the lowest (eV)
1,C1-C2-C3-N4 67°; C5-C7-C8-C9 2°,0.000
2,C1-C2-C3-N4 176°; C5-C7-C8-C9 21°,0.021
3,C1-C2-C3-N4 67°; C5-C7-C8-C9 -172°,0.045
4,C1-C2-C3-N4 -179°; C5-C7-C8-C9 -150°,0.048
5,C1-C2-C3-N4 -41°; C5-C7-C8-C9 165°,0.116

COc1conc1OC[C@]1(/C=N/O)C[C@@H]1O

conformer,shape,energy above the lowest (eV)
1,C1-O2-C3-C4 0°; N6-C7-O8-C9 -3°; C7-O8-C9-C10 -73°; O8-C9-C10-C11 -40°; C9-C10-C11-N12 -156°; hydrogen bond O16-H···N6 1.93 Å,0.000
2,C1-O2-C3-C4 123°; N6-C7-O8-C9 -3°; C7-O8-C9-C10 -74°; O8-C9-C10-C11 -40°; C9-C10-C11-N12 -153°; hydrogen bond O16-H···N6 1.92 Å,0.041
3,C1-O2-C3-C4 -1°; N6-C7-O8-C9 1°; C7-O8-C9-C10 175°; O8-C9-C10-C11 -69°; C9-C10-C11-N12 -156°,0.133

COc1conc1OC[C@]1(/C=N\O)C[C@H]1O

conformer,shape,energy above the lowest (eV)
1,C1-O2-C3-C4 122°; N6-C7-O8-C9 -1°; C7-O8-C9-C10 -177°; O8-C9-C10-C11 67°; C9-C10-C11-N12 78°; hydrogen bond O16-H···O13 2.19 Å,0.000
2,C1-O2-C3-C4 123°; N6-C7-O8-C9 2°; C7-O8-C9-C10 -178°; O8-C9-C10-C11 -179°; C9-C10-C11-N12 80°; hydrogen bond O16-H···O13 2.18 Å,0.050
3,C1-O2-C3-C4 124°; N6-C7-O8-C9 -8°; C7-O8-C9-C10 -84°; O8-C9-C10-C11 -52°; C9-C10-C11-N12 -65°,0.069
4,C1-O2-C3-C4 0°; N6-C7-O8-C9 -2°; C7-O8-C9-C10 178°; O8-C9-C10-C11 179°; C9-C10-C11-N12 -71°,0.075
5,C1-O2-C3-C4 -123°; N6-C7-O8-C9 2°; C7-O8-C9-C10 178°; O8-C9-C10-C11 -61°; C9-C10-C11-N12 -68°,0.079